Conformers of CN[C@H]1CC[C@H]2CCC[C@@]21C (computed, gas phase, atoms numbered as in the SMILES, hydrogens last, from a machine-learned potential, ±0.4 kJ/mol):

conformer	shape	relative energy (kJ/mol)
1	C1-N2-C3-C4 169°	0.0
2	C1-N2-C3-C4 69°	3.2
3	C1-N2-C3-C4 -25°	19.2
4	C1-N2-C3-C4 -40°	21.9